Calculated bonds broken and formed (isolated molecules, 298.15 K, bond dissociation enthalpies in kcal/mol, machine-learned potential, ±0.5 kcal/mol):

NC(=O)CCC(CO)C(N)=O + Br → NC(=O)CCC(Br)C(N)=O + CO: ΔH 11.3 kcal/mol
  broken: C-C in NC(=O)CCC(CO)C(N)=O 86.1, Br-H in Br 87.2
  formed: C-Br in NC(=O)CCC(Br)C(N)=O 66.0, C-H in CO 96.0